**Bonds broken and formed, calculated (isolated molecules, 298.15 K, bond dissociation enthalpies in kJ/mol, ±1.9 kJ/mol)**

CC(C)(C)CN=CCCO + hydrogen peroxide, OO → CC(C)(C)CN=CCC(O)O + water, O; broken C-H in CC(C)(C)CN=CCCO 395.0, O-O in hydrogen peroxide, OO 209.5; formed C-O in CC(C)(C)CN=CCC(O)O 414.5, H-O in water, O 496.4; ΔH 604.5 - 910.9 = -306.4 kJ/mol

CC=NCC#N + hydrogen sulfide, S → N#CCN=CCS + hydrogen, [H][H]; broken C-H in CC=NCC#N 383.9, S-H in hydrogen sulfide, S 380.5; formed C-S in N#CCN=CCS 267.8, H-H in hydrogen, [H][H] 435.4; ΔH 764.4 - 703.2 = 61.2 kJ/mol

CC=NCC(C)C + methane, C → CC=NC + isobutane, CC(C)C; broken N-C in CC=NCC(C)C 317.4, C-H in methane, C 438.0; formed N-C in CC=NC 310.5, C-H in isobutane, CC(C)C 425.8; ΔH 755.4 - 736.3 = 19.1 kJ/mol